**Isomers of CH6B2O2, computed (isolated molecules, 298.15 K, from a machine-learned potential, ±1 kJ/mol)**

isomer,enthalpy above the lowest of these (kJ/mol)
CBB(O)O,46.1
BCB(O)O,0.0